Proton affinities, computed (gas phase, 298.15 K, ±1.9 kJ/mol)

SC1CCCC(Br)C1:

{"ion_formed": "[SH2+]C1CCCC(Br)C1", "atom": "S", "proton_affinity_kj_per_mol": 803.2}

SC1CCCC(Cl)C1:

{"ion_formed": "[SH2+]C1CCCC(Cl)C1", "atom": "S", "proton_affinity_kj_per_mol": 803.1}